Calculated conformers (gas phase, atoms numbered as in the SMILES, hydrogens last, from a machine-learned potential, ±0.1 kcal/mol):

CC(=O)Nc1ccncc1NC(C)=O:

conformer: shape | ΔE (kcal/mol)
1: C1-C2-N4-C5 177°; C2-N4-C5-C6 -22°; C9-C10-N11-C12 -133°; C10-N11-C12-C13 173°; hydrogen bond N4-H···O14 1.81 Å | 0.00
2: C1-C2-N4-C5 173°; C2-N4-C5-C6 -133°; C9-C10-N11-C12 -38°; C10-N11-C12-C13 178°; hydrogen bond N11-H···O3 1.85 Å | 1.75
3: C1-C2-N4-C5 -174°; C2-N4-C5-C6 134°; C9-C10-N11-C12 37°; C10-N11-C12-C13 -180°; hydrogen bond N11-H···O3 1.85 Å | 1.92
4: C1-C2-N4-C5 -179°; C2-N4-C5-C6 2°; C9-C10-N11-C12 -87°; C10-N11-C12-C13 -11° | 2.68

C#CC[SiH2]CO:

1: C2-C3-Si4-C5 52°; C3-Si4-C5-O6 -69°; Si4-C5-O6-H14 51° | 0.00
2: C2-C3-Si4-C5 -61°; C3-Si4-C5-O6 -59°; Si4-C5-O6-H14 175° | 0.07
3: C2-C3-Si4-C5 -180°; C3-Si4-C5-O6 -54°; Si4-C5-O6-H14 -179° | 0.67
4: C2-C3-Si4-C5 57°; C3-Si4-C5-O6 176°; Si4-C5-O6-H14 177° | 1.02
5: C2-C3-Si4-C5 177°; C3-Si4-C5-O6 -60°; Si4-C5-O6-H14 -65° | 1.31

C#C[C@@H]1CCC[C@H](S)N1:

1: C6-C7-S8-H19 -178°; C2 on C3 equatorial; S8 on C7 equatorial | 0.00
2: C6-C7-S8-H19 29°; C2 on C3 equatorial; S8 on C7 equatorial | 1.52
3: C6-C7-S8-H19 -42°; C2 on C3 equatorial; S8 on C7 equatorial | 1.55
4: C6-C7-S8-H19 -70° | 5.52
5: C6-C7-S8-H19 176° | 5.61

C[C@@H](Cl)CF:

conformer: shape; ΔE (kcal/mol)
1: C1-C2-C4-F5 63°; 0.00
2: C1-C2-C4-F5 -54°; 1.20

C=CCCC(=O)O[C@@H](C=C)c1ccc(C)cc1:

conformer: shape | ΔE (kcal/mol)
1: C1-C2-C3-C4 112°; C2-C3-C4-C5 -62°; C3-C4-C5-O6 113°; C4-C5-O7-C8 173°; C5-O7-C8-C9 150° | 0.00
2: C1-C2-C3-C4 118°; C2-C3-C4-C5 68°; C3-C4-C5-O6 13°; C4-C5-O7-C8 179°; C5-O7-C8-C9 152° | 0.80
3: C1-C2-C3-C4 -118°; C2-C3-C4-C5 -179°; C3-C4-C5-O6 -5°; C4-C5-O7-C8 174°; C5-O7-C8-C9 155° | 1.35
4: C1-C2-C3-C4 118°; C2-C3-C4-C5 68°; C3-C4-C5-O6 15°; C4-C5-O7-C8 -178°; C5-O7-C8-C9 82° | 1.41
5: C1-C2-C3-C4 112°; C2-C3-C4-C5 -57°; C3-C4-C5-O6 125°; C4-C5-O7-C8 177°; C5-O7-C8-C9 92° | 1.44

C#C[C@@H](C=C)C[C@@H](C=C)COC:

1: C2-C3-C4-C5 126°; C2-C3-C6-C7 59°; C3-C6-C7-C8 63°; C6-C7-C8-C9 -113°; C6-C7-C10-O11 175° | 0.00
2: C2-C3-C4-C5 125°; C2-C3-C6-C7 61°; C3-C6-C7-C8 69°; C6-C7-C8-C9 16°; C6-C7-C10-O11 64° | 0.46
3: C2-C3-C4-C5 125°; C2-C3-C6-C7 61°; C3-C6-C7-C8 72°; C6-C7-C8-C9 12°; C6-C7-C10-O11 56° | 0.62
4: C2-C3-C4-C5 4°; C2-C3-C6-C7 -73°; C3-C6-C7-C8 69°; C6-C7-C8-C9 -136°; C6-C7-C10-O11 54° | 0.90
5: C2-C3-C4-C5 4°; C2-C3-C6-C7 66°; C3-C6-C7-C8 -78°; C6-C7-C8-C9 136°; C6-C7-C10-O11 50° | 1.23